## Enthalpies of homolysis, computed (isolated molecules, 298.15 K, ±2 kJ/mol)

### C#CCC(=O)OCCC

bond: radicals formed; enthalpy of homolysis (kJ/mol)
- C-C: C#C[CH2] + CCCO[C]=O; 332.3
- C-H: C#C[CH]C(=O)OCCC + [H] (hydrogen atom); 358.8
- C-C: C#CCC(=O)O[CH2] + [CH2]C (ethyl radical); 374.7
- C-O: C#CCC([O])=O + [CH2]CC; 377.1
- C-C: C#CCC(=O)OC[CH2] + [CH3] (methyl radical); 379.7
- C-H: C#CCC(=O)O[CH]CC + [H] (hydrogen atom); 412.6
- C-H: C#CCC(=O)OC[CH]C + [H] (hydrogen atom); 415.5
- C-O: C#CC[C]=O + CCC[O]; 418.1
- C-H: C#CCC(=O)OCC[CH2] + [H] (hydrogen atom); 425.7
- C-C: [C]#C + [CH2]C(=O)OCCC; 497.3
- C-H: [C]#CCC(=O)OCCC + [H] (hydrogen atom); 559.4

### C#Cc1cc(CN)on1

- C-N: C#Cc1cc([CH2])on1 + [NH2] (amino radical); 305.4
- C-H: C#Cc1cc([CH]N)on1 + [H] (hydrogen atom); 338.1
- N-H: C#Cc1cc(C[NH])on1 + [H] (hydrogen atom); 421.4
- C-C: C#Cc1c[c]on1 + [CH2]N; 435.9
- C-H: C#Cc1[c]c(CN)on1 + [H] (hydrogen atom); 510.6
- C-H: [C]#Cc1cc(CN)on1 + [H] (hydrogen atom); 560.8
- C-C: [C]#C + NCc1c[c]no1; 591.9

### C=CC1CCNC(=O)C1

- C-H: C=C[C]1CCNC(=O)C1 + [H] (hydrogen atom); 350.0
- C-H: C=CC1C[CH]NC(=O)C1 + [H] (hydrogen atom); 379.9
- C-H: C=CC1[CH]C(=O)NCC1 + [H] (hydrogen atom); 394.8
- C-C: [CH]=C (vinyl radical) + O=C1C[CH]CCN1; 416.0
- C-H: C=CC1[CH]CNC(=O)C1 + [H] (hydrogen atom); 418.6
- N-H: C=CC1CC[N]C(=O)C1 + [H] (hydrogen atom); 449.6
- C-H: C=[C]C1CCNC(=O)C1 + [H] (hydrogen atom); 450.8
- C-H: [CH]=CC1CCNC(=O)C1 + [H] (hydrogen atom); 465.1

### C=CC1CC1CN

- C-N: [CH2]C1CC1C=C + [NH2] (amino radical); 343.7
- C-H: C=CC1CC1[CH]N + [H] (hydrogen atom); 378.6
- C-C: C=CC1[CH]C1 + [CH2]N; 380.0
- C-H: C=C[C]1CC1CN + [H] (hydrogen atom); 398.9
- N-H: C=CC1CC1C[NH] + [H] (hydrogen atom); 423.5
- C-H: C=CC1C[C]1CN + [H] (hydrogen atom); 445.1
- C-H: C=[C]C1CC1CN + [H] (hydrogen atom); 446.9
- C-H: C=CC1[CH]C1CN + [H] (hydrogen atom); 453.3
- C-C: [CH]=C (vinyl radical) + NCC1[CH]C1; 461.5
- C-H: [CH]=CC1CC1CN + [H] (hydrogen atom); 466.8

### COC(=O)C1CCC1 (methoxycarbonylcyclobutane)

- C-O: [CH3] (methyl radical) + [O]C(=O)C1CCC1; 365.3
- C-H: COC(=O)[C]1CCC1 + [H] (hydrogen atom); 389.1
- C-C: CO[C]=O + [CH]1CCC1; 395.0
- C-H: [CH2]OC(=O)C1CCC1 + [H] (hydrogen atom); 415.5
- C-O: C[O] (methoxy radical) + O=[C]C1CCC1; 418.0
- C-H: COC(=O)C1C[CH]C1 + [H] (hydrogen atom); 419.8
- C-H: COC(=O)C1[CH]CC1 + [H] (hydrogen atom); 420.5

### O=C(F)Cc1ccco1

- C-H: O=C(F)[CH]c1ccco1 + [H] (hydrogen atom); 327.8
- C-C: O=[C]F + [CH2]c1ccco1; 331.5
- C-C: [CH2]C(=O)F + [c]1ccco1; 444.4
- C-H: O=C(F)Cc1c[c]co1 + [H] (hydrogen atom); 502.4
- C-H: O=C(F)Cc1cc[c]o1 + [H] (hydrogen atom); 502.8
- C-H: O=C(F)Cc1[c]cco1 + [H] (hydrogen atom); 505.4
- C-F: O=[C]Cc1ccco1 + [F] (fluorine atom); 507.8

### FC(Cl)OC(F)(F)F

- C-Cl: F[CH]OC(F)(F)F + [Cl] (chlorine atom); 352.3
- C-O: F[CH]Cl + [O]C(F)(F)F; 412.6
- C-O: [O]C(F)Cl + F[C](F)F; 420.7
- C-H: F[C](Cl)OC(F)(F)F + [H] (hydrogen atom); 421.7
- C-F: [F] (fluorine atom) + FC(F)(F)O[CH]Cl; 478.5
- C-F: F[C](F)OC(F)Cl + [F] (fluorine atom); 533.8

### O=CCC=CC1CO1

- C-C: [CH]=O (formyl radical) + [CH2]C=CC1CO1; 280.4
- C-H: O=C[CH]C=CC1CO1 + [H] (hydrogen atom); 326.3
- C-H: O=[C]CC=CC1CO1 + [H] (hydrogen atom); 372.6
- C-H: O=CCC=C[C]1CO1 + [H] (hydrogen atom); 386.6
- C-C: [CH2]C=O + [CH]=CC1CO1; 394.0
- C-H: O=CCC=CC1[CH]O1 + [H] (hydrogen atom); 435.0
- C-C: [CH]=CCC=O + [CH]1CO1; 450.1
- C-H: O=CC[C]=CC1CO1 + [H] (hydrogen atom); 455.1
- C-H: O=CCC=[C]C1CO1 + [H] (hydrogen atom); 457.1